Computed conformers (isolated molecules, atoms numbered as in the SMILES, hydrogens last, from a machine-learned potential, ±0.1 kcal/mol):

CC(C)[C@@H]1CCC[C@@H]2N[C@@H](C(F)F)C[C@@H]2CC1:

conformer: shape, ΔE (kcal/mol)
1: C1-C2-C4-C5 -67°; N9-C10-C11-F12 -59°, 0.00
2: C1-C2-C4-C5 -168°; N9-C10-C11-F12 -59°, 0.03
3: C1-C2-C4-C5 -168°; N9-C10-C11-F12 -179°, 1.23
4: C1-C2-C4-C5 -172°; N9-C10-C11-F12 -61°, 2.87
5: C1-C2-C4-C5 -69°; N9-C10-C11-F12 180°, 3.77

CC(C)[C@@H]1CCC[C@@H]2N[C@@H](C(F)F)C[C@H]2CC1:

1: C1-C2-C4-C5 71°; N9-C10-C11-F12 -176°, 0.00
2: C1-C2-C4-C5 64°; N9-C10-C11-F12 -177°, 0.05
3: C1-C2-C4-C5 -71°; N9-C10-C11-F12 -66°, 0.22
4: C1-C2-C4-C5 179°; N9-C10-C11-F12 -66°, 0.27
5: C1-C2-C4-C5 -62°; N9-C10-C11-F12 -56°, 0.30

CC(C)[C@@H]1CCC[C@@H]2N[C@H](C(F)F)C[C@H]2CC1:

1: C1-C2-C4-C5 -45°; N9-C10-C11-F12 -178°, 0.00
2: C1-C2-C4-C5 64°; N9-C10-C11-F12 -178°, 0.17
3: C1-C2-C4-C5 -72°; N9-C10-C11-F12 -179°, 2.89
4: C1-C2-C4-C5 61°; N9-C10-C11-F12 180°, 3.67
5: C1-C2-C4-C5 -179°; N9-C10-C11-F12 -68°, 3.78

CC(C)[C@@H]1CCC[C@H]2N[C@@H](C(F)F)C[C@@H]2CC1:

1: C1-C2-C4-C5 70°; N9-C10-C11-F12 180°, 0.00
2: C1-C2-C4-C5 58°; N9-C10-C11-F12 179°, 0.05
3: C1-C2-C4-C5 68°; N9-C10-C11-F12 -177°, 0.52
4: C1-C2-C4-C5 -167°; N9-C10-C11-F12 63°, 0.87
5: C1-C2-C4-C5 -49°; N9-C10-C11-F12 61°, 0.95

CC(C)[C@@H]1CCC[C@@H]2NCNC[C@@H]2[C@H]1CC[C@@H]1CCCSCC1:

1: C1-C2-C4-C5 65°; C13-C14-C15-C16 69°; C14-C15-C16-C17 174°; C15-C16-C17-C18 -74°; C7 on C8 axial; C14 on C13 equatorial, 0.00
2: C1-C2-C4-C5 64°; C13-C14-C15-C16 44°; C14-C15-C16-C17 67°; C15-C16-C17-C18 -160°; C7 on C8 axial; C14 on C13 equatorial, 1.69
3: C1-C2-C4-C5 67°; C13-C14-C15-C16 -108°; C14-C15-C16-C17 -174°; C15-C16-C17-C18 -166°; C7 on C8 axial; C14 on C13 equatorial, 2.57
4: C1-C2-C4-C5 -151°; C13-C14-C15-C16 -65°; C14-C15-C16-C17 89°; C15-C16-C17-C18 -168°; C7 on C8 axial; C14 on C13 equatorial, 3.90
5: C1-C2-C4-C5 -42°; C13-C14-C15-C16 -155°; C14-C15-C16-C17 166°; C15-C16-C17-C18 62°; C7 on C8 axial; C14 on C13 equatorial, 5.07

CC(C)[C@@H]1CCC[C@H]2NCNC[C@@H]2[C@@H]1CC[C@H]1CCCSCC1:

1: C1-C2-C4-C5 30°; C13-C14-C15-C16 76°; C14-C15-C16-C17 -111°; C15-C16-C17-C18 160°; C7 on C8 equatorial; C14 on C13 equatorial, 0.00
2: C1-C2-C4-C5 -45°; C13-C14-C15-C16 123°; C14-C15-C16-C17 179°; C15-C16-C17-C18 50°, 1.08
3: C1-C2-C4-C5 172°; C13-C14-C15-C16 59°; C14-C15-C16-C17 166°; C15-C16-C17-C18 58°, 1.31
4: C1-C2-C4-C5 -161°; C13-C14-C15-C16 62°; C14-C15-C16-C17 173°; C15-C16-C17-C18 163°, 3.47
5: C1-C2-C4-C5 -174°; C13-C14-C15-C16 -90°; C14-C15-C16-C17 176°; C15-C16-C17-C18 58°, 4.45